## Computed isomers (gas phase, 298.15 K)

### C12H11NS (±0.2 kcal/mol)

isomer	relative enthalpy (kcal/mol)
N#C[C@@H]1CC[C@H](C#Cc2ccsc2)C1	0.5
N#C[C@@H]1CC[C@@H](C#Cc2ccsc2)C1	0.0

### C14H15NS (±0.7 kcal/mol)

isomer	relative enthalpy (kcal/mol)
CN(/C=C/c1ccccc1)Cc1cccs1	28.4
CN(C)/C=C/c1cccc(-c2cccs2)c1	25.2
CSc1cccc(Cc2ccc(N)cc2)c1	2.1
Cc1ccc(CSc2ccccc2)cc1N	0.0

### C10H7N3O2 (±0.2 kcal/mol)

isomer	relative enthalpy (kcal/mol)
N#C/C=C/C=N\c1ccc([N+](=O)[O-])cc1	2.8
N#C/C=C\C=N/c1ccc([N+](=O)[O-])cc1	2.8
N#C/C=C\C=N\c1ccc([N+](=O)[O-])cc1	1.1
N#C/C=C/C=N/c1ccc([N+](=O)[O-])cc1	0.0